## Bond lengths and angles (calculated, isolated molecules, atoms numbered as in the SMILES, hydrogens last)

### CP(C)[C@@H]1CC[C@@H](c2ccco2)CC1

bond,length (Å)
C1-P2,1.839
P2-C3,1.839
P2-C4,1.851
C4-C5,1.530
C5-C6,1.526
C6-C7,1.525
C7-C8,1.487
C8:C9,1.358
C9:C10,1.434
C10:C11,1.353
C11:O12,1.361
C7-C13,1.532
C13-C14,1.525
C14-C4,1.530
O12:C8,1.365
C1-H15,1.088
C1-H16,1.090
C1-H17,1.092
C3-H18,1.090
C3-H19,1.092
C3-H20,1.088
C4-H21,1.098
C5-H22,1.091
C5-H23,1.095
C6-H24,1.094
C6-H25,1.091
C7-H26,1.097
C9-H27,1.075
C10-H28,1.075
C11-H29,1.074
C13-H30,1.094
C13-H31,1.090
C14-H32,1.095
C14-H33,1.091

angle,value (degrees)
C1-P2-C3,98.1
C1-P2-C4,99.7
C3-P2-C4,99.8
P2-C4-C5,110.6
P2-C4-C14,110.6
C5-C4-C14,110.0
C4-C5-C6,111.9
C5-C6-C7,111.1
C6-C7-C8,111.4
C6-C7-C13,110.0
C8-C7-C13,111.5
C7-C8-C9,133.9
C7-C8-O12,116.3
C9-C8-O12,109.8

### CC(=O)Oc1cnccc1C=O

bond,length (Å)
C1-C2,1.492
C2=O3,1.195
C2-O4,1.377
O4-C5,1.374
C5:C6,1.387
C6:N7,1.333
N7:C8,1.334
C8:C9,1.388
C9:C10,1.392
C10-C11,1.483
C11=O12,1.208
C10:C5,1.394
C1-H13,1.084
C1-H14,1.087
C1-H15,1.089
C6-H16,1.082
C8-H17,1.081
C9-H18,1.082
C11-H19,1.104

angle,value (degrees)
C1-C2-O3,127.4
C1-C2-O4,110.0
O3-C2-O4,122.6
C2-O4-C5,116.3
O4-C5-C6,118.1
O4-C5-C10,122.5
C6-C5-C10,119.3
C5-C6-N7,123.4
C6-N7-C8,117.5
N7-C8-C9,123.0
C8-C9-C10,119.7
C9-C10-C11,118.3
C9-C10-C5,117.0
C11-C10-C5,124.7

### C#Cc1ccc(C#C)c(C(C)=O)c1

bond,length (Å)
C1#C2,1.207
C2-C3,1.430
C3:C4,1.400
C4:C5,1.381
C5:C6,1.403
C6-C7,1.431
C7#C8,1.207
C6:C9,1.407
C9-C10,1.506
C10-C11,1.504
C10=O12,1.214
C9:C13,1.394
C13:C3,1.392
C1-H14,1.062
C4-H15,1.080
C5-H16,1.080
C8-H17,1.062
C11-H18,1.089
C11-H19,1.086
C11-H20,1.087
C13-H21,1.080

angle,value (degrees)
C1-C2-C3,179.5
C2-C3-C4,120.4
C2-C3-C13,120.6
C4-C3-C13,119.0
C3-C4-C5,120.0
C4-C5-C6,121.2
C5-C6-C7,116.6
C5-C6-C9,119.0
C7-C6-C9,124.3
C6-C7-C8,175.2
C6-C9-C10,125.5
C6-C9-C13,119.1
C10-C9-C13,115.4
C9-C10-C11,120.8